Computed geometry and vibrations (gas phase, Å, at the energy minimum):

O/N=C/[C@@](F)(Br)n1c(S)cnc1Cc1nnsn1, C7H6BrFN6OS2:

24
C7H6BrFN6OS2
O 0.5405 4.1178 -0.8338
N 0.1783 2.8055 -0.5910
C 1.0132 2.2386 0.1802
C 0.8151 0.7826 0.4787
F 1.6969 0.0859 -0.2872
Br 1.3602 0.4425 2.3350
N -0.4992 0.2916 0.2261
C -1.6718 0.7875 0.8111
S -1.7820 2.1099 1.9426
C -2.6803 0.0616 0.2532
N -2.1913 -0.8645 -0.6304
C -0.8903 -0.7206 -0.6297
C -0.0029 -1.5989 -1.4457
C 0.8472 -2.5101 -0.6177
N 1.9782 -3.0655 -1.1578
N 2.5855 -3.8252 -0.3048
S 1.7415 -3.8162 1.1178
N 0.5662 -2.8196 0.6315
H -0.1719 4.4368 -1.3939
H 1.8927 2.7304 0.5793
H -1.5628 1.3988 3.0571
H -3.7322 0.1657 0.4519
H -0.6757 -2.1982 -2.0581
H 0.6448 -1.0365 -2.1141

Harmonic vibrations (cm^-1): 24, 31, 37, 54, 63, 83, 111, 124, 153, 189, 214, 229, 274, 277, 292, 310, 318, 358, 380, 409, 451, 459, 487, 547, 579, 611, 631, 663, 688, 725, 736, 796, 830, 847, 871, 879, 930, 955, 965, 992, 1026, 1030, 1070, 1142, 1167, 1180, 1223, 1253, 1275, 1281, 1306, 1337, 1388, 1418, 1447, 1472, 1504, 1530, 1582, 1688, 2675, 3080, 3133, 3172, 3266, 3830
Zero-point energy: 91.6 kcal/mol
Entropy at 298.15 K (vibrations below 60 cm^-1 counted as 60): 570.3 J/(mol K)
Rotational constants (GHz): 0.450, 0.218, 0.200

O/N=C/C(F)(F)[C@@H]1CS[C@H]1CCC[C@@H]1CC[C@H](Cl)CN1, C13H21ClF2N2OS:

41
C13H21ClF2N2OS
O 1.4471 -0.4687 -7.3803
N 1.2810 -0.5715 -6.0063
C 0.2972 0.1295 -5.6129
C -0.0259 0.1527 -4.1509
F -1.3603 -0.1193 -4.0238
F 0.1242 1.4398 -3.7095
C 0.7786 -0.7660 -3.2680
C 0.5277 -2.2694 -3.4394
S 0.6094 -2.5222 -1.6243
C 0.4284 -0.6914 -1.7712
C 1.3372 0.1260 -0.8816
C 1.1134 -0.1311 0.6040
C -0.2754 0.2640 1.0899
C -0.4535 0.1112 2.5928
C -1.9092 0.3186 3.0102
C -2.0670 0.2264 4.5242
C -1.0887 1.1380 5.2457
Cl -1.5518 2.8630 4.9861
C 0.3312 0.9233 4.7355
N 0.4630 1.0143 3.2931
H 2.2114 -1.0253 -7.5468
H -0.3154 0.7207 -6.2868
H 1.8335 -0.5384 -3.4137
H 1.2814 -2.8082 -4.0027
H -0.4649 -2.4947 -3.8219
H -0.6183 -0.4258 -1.6268
H 2.3725 -0.1093 -1.1383
H 1.1764 1.1850 -1.1062
H 1.2774 -1.1942 0.8095
H 1.8580 0.4135 1.1835
H -0.4798 1.3066 0.8184
H -1.0384 -0.3403 0.5934
H -0.1557 -0.9064 2.8769
H -2.2394 1.3018 2.6648
H -2.5450 -0.4254 2.5264
H -1.8470 -0.7955 4.8502
H -3.0874 0.4531 4.8307
H -1.1366 0.9956 6.3230
H 1.0098 1.6342 5.2040
H 0.6377 -0.0819 5.0417
H 0.2634 1.9677 3.0076

Harmonic vibrations (cm^-1): 15, 16, 27, 50, 52, 69, 92, 94, 104, 124, 162, 188, 197, 212, 218, 245, 265, 340, 345, 356, 363, 380, 389, 400, 437, 465, 471, 486, 496, 553, 573, 604, 612, 653, 717, 738, 751, 753, 790, 827, 846, 888, 896, 911, 925, 934, 938, 961, 990, 997, 1013, 1028, 1070, 1073, 1081, 1085, 1100, 1103, 1117, 1140, 1153, 1161, 1173, 1178, 1204, 1211, 1232, 1235, 1248, 1265, 1276, 1290, 1296, 1297, 1318, 1329, 1337, 1346, 1356, 1376, 1386, 1390, 1395, 1400, 1416, 1422, 1454, 1475, 1479, 1483, 1485, 1490, 1497, 1505, 1511, 1707, 2988, 3003, 3016, 3020, 3022, 3025, 3032, 3058, 3067, 3081, 3086, 3087, 3094, 3098, 3100, 3102, 3104, 3150, 3159, 3488, 3837
Zero-point energy: 213.2 kcal/mol
Entropy at 298.15 K (vibrations below 60 cm^-1 counted as 60): 631.7 J/(mol K)
Rotational constants (GHz): 0.706, 0.086, 0.082

O/N=C/C(F)(F)[C@@H]1CS[C@H]1CCC[C@H]1CC[C@@H](Cl)CN1, C13H21ClF2N2OS:

41
C13H21ClF2N2OS
O -2.5093 6.6024 2.6785
N -2.0802 5.3871 2.1636
C -2.5781 4.4162 2.8144
C -2.2207 3.0202 2.4068
F -1.5899 2.4242 3.4652
F -3.3920 2.3315 2.2502
C -1.3662 2.8755 1.1735
C -2.0161 3.2895 -0.1525
S -1.2567 1.8568 -1.0024
C -1.0399 1.4220 0.7807
C 0.3080 0.8872 1.2156
C 0.5353 -0.5846 0.8883
C 0.5166 -0.8971 -0.6025
C 0.8861 -2.3371 -0.9243
C 0.6369 -2.6573 -2.3979
C 1.0758 -4.0773 -2.7383
C 2.5004 -4.3479 -2.2853
Cl 3.6580 -3.4124 -3.3058
C 2.6915 -3.9499 -0.8265
N 2.2707 -2.5946 -0.5210
H -2.0694 7.2426 2.1141
H -3.2484 4.5512 3.6578
H -0.4428 3.4314 1.3324
H -1.7144 4.2570 -0.5381
H -3.1005 3.2095 -0.1384
H -1.8399 0.7434 1.0804
H 0.3775 1.0255 2.2982
H 1.0914 1.5000 0.7611
H 1.4938 -0.9004 1.2999
H -0.2318 -1.1842 1.3887
H 1.2112 -0.2332 -1.1300
H -0.4734 -0.6996 -1.0217
H 0.2618 -3.0046 -0.3160
H -0.4222 -2.5320 -2.6307
H 1.1900 -1.9425 -3.0126
H 0.4353 -4.7916 -2.2109
H 0.9761 -4.2771 -3.8044
H 2.7718 -5.3900 -2.4387
H 2.0917 -4.6367 -0.2213
H 3.7334 -4.0762 -0.5371
H 2.8784 -1.9470 -1.0131

Harmonic vibrations (cm^-1): 16, 18, 30, 48, 54, 76, 92, 99, 108, 134, 136, 187, 201, 205, 229, 255, 266, 330, 345, 355, 357, 379, 388, 400, 438, 466, 472, 486, 493, 552, 572, 603, 614, 653, 712, 738, 750, 754, 794, 831, 845, 891, 899, 910, 921, 937, 938, 962, 990, 997, 1014, 1027, 1059, 1073, 1080, 1087, 1098, 1110, 1115, 1132, 1154, 1162, 1171, 1178, 1203, 1215, 1227, 1244, 1249, 1267, 1279, 1282, 1295, 1301, 1323, 1328, 1336, 1347, 1354, 1376, 1387, 1388, 1397, 1400, 1416, 1420, 1454, 1474, 1478, 1482, 1485, 1490, 1497, 1504, 1511, 1708, 2985, 3006, 3020, 3020, 3022, 3025, 3034, 3056, 3060, 3074, 3082, 3085, 3094, 3095, 3097, 3100, 3104, 3150, 3158, 3485, 3836
Zero-point energy: 213.1 kcal/mol
Entropy at 298.15 K (vibrations below 60 cm^-1 counted as 60): 630.3 J/(mol K)
Rotational constants (GHz): 0.835, 0.083, 0.081

O/N=C/C(F)(F)c1cc[nH]c1, C6H6F2N2O:

17
C6H6F2N2O
O -1.2914 2.2764 2.3813
N -0.8046 1.3899 1.4244
C -0.0158 1.9833 0.6254
C 0.6197 1.2153 -0.4962
F 1.9667 1.4586 -0.4128
F 0.2112 1.8011 -1.6634
C 0.3634 -0.2423 -0.5489
C 0.8278 -1.2227 0.3696
C 0.3515 -2.4315 -0.0643
N -0.3818 -2.2123 -1.2015
C -0.3807 -0.8829 -1.5076
H -1.8630 1.7173 2.9121
H 0.2215 3.0397 0.7088
H 1.4390 -1.0528 1.2380
H 0.4748 -3.4204 0.3374
H -0.8418 -2.9230 -1.7368
H -0.8966 -0.4937 -2.3656

Harmonic vibrations (cm^-1): 31, 84, 86, 161, 207, 231, 371, 383, 402, 410, 437, 497, 550, 617, 639, 668, 714, 741, 816, 865, 907, 938, 944, 985, 1062, 1080, 1097, 1141, 1161, 1195, 1277, 1287, 1385, 1432, 1446, 1478, 1534, 1626, 1708, 3147, 3261, 3280, 3285, 3694, 3841
Zero-point energy: 75.9 kcal/mol
Entropy at 298.15 K (vibrations below 60 cm^-1 counted as 60): 414.1 J/(mol K)
Rotational constants (GHz): 1.564, 0.831, 0.677

O/N=C\C(F)(F)c1cc[nH]c1, C6H6F2N2O:

17
C6H6F2N2O
O -0.6599 2.4378 -0.9720
N -0.9155 2.5905 0.3886
C -0.1737 1.8538 1.1145
C 0.8983 0.8744 0.6839
F 1.6127 0.5950 1.8187
F 1.7609 1.4812 -0.1710
C 0.3915 -0.4008 0.1122
C -0.1438 -0.6176 -1.1882
C -0.4862 -1.9423 -1.2596
N -0.1858 -2.5237 -0.0554
C 0.3507 -1.5968 0.7882
H -1.2825 3.0537 -1.3643
H -0.3481 1.9306 2.1786
H -0.2507 0.1173 -1.9639
H -0.9125 -2.5155 -2.0625
H -0.3230 -3.4904 0.1687
H 0.6676 -1.8472 1.7836

Harmonic vibrations (cm^-1): 28, 91, 111, 180, 199, 266, 328, 379, 403, 488, 494, 506, 541, 640, 653, 689, 718, 799, 823, 860, 874, 907, 925, 950, 1052, 1093, 1110, 1128, 1161, 1203, 1278, 1333, 1360, 1394, 1428, 1478, 1533, 1613, 1717, 3204, 3270, 3283, 3291, 3693, 3840
Zero-point energy: 76.2 kcal/mol
Entropy at 298.15 K (vibrations below 60 cm^-1 counted as 60): 407.4 J/(mol K)
Rotational constants (GHz): 1.757, 0.911, 0.725

O/N=C/C(F)(F)c1ccccc1, C8H7F2NO:

19
C8H7F2NO
O -2.4943 1.9057 1.9970
N -1.5702 1.1254 1.3129
C -1.3829 0.0211 1.9121
C -0.4153 -0.9703 1.3366
F -1.1008 -2.1377 1.1543
F 0.5099 -1.2327 2.3073
C 0.2697 -0.5662 0.0639
C 1.4656 0.1418 0.1178
C 2.0869 0.5364 -1.0608
C 1.5120 0.2292 -2.2890
C 0.3142 -0.4752 -2.3385
C -0.3103 -0.8725 -1.1624
H -2.5474 2.6955 1.4536
H -1.8932 -0.2463 2.8326
H 1.9099 0.3742 1.0745
H 3.0197 1.0801 -1.0194
H 1.9979 0.5338 -3.2050
H -0.1332 -0.7181 -3.2916
H -1.2382 -1.4242 -1.1958

Harmonic vibrations (cm^-1): 25, 73, 84, 178, 201, 218, 335, 347, 398, 399, 409, 442, 499, 552, 617, 625, 668, 708, 757, 803, 860, 936, 941, 991, 992, 1010, 1019, 1047, 1081, 1094, 1128, 1176, 1180, 1202, 1284, 1330, 1346, 1358, 1446, 1486, 1538, 1638, 1659, 1706, 3148, 3185, 3195, 3204, 3212, 3215, 3836
Zero-point energy: 86.9 kcal/mol
Entropy at 298.15 K (vibrations below 60 cm^-1 counted as 60): 424.3 J/(mol K)
Rotational constants (GHz): 1.349, 0.677, 0.591